Relaxed molecules: calculated positions (bohr); atoms in the order of the SMILES, hydrogens last

C1: at (-0.190, -1.746, -4.424)
S2: at (2.450, -0.670, -2.554)
C3: at (0.894, 1.849, -0.887)
C4: at (2.118, 3.029, 1.316)
C5: at (0.294, 1.475, 1.898)
B6: at (-1.074, -0.545, 3.527)
O7: at (-2.565, -0.026, 5.547)
O8: at (-0.797, -3.003, 2.856)
H9: at (-0.811, -0.265, -5.709)
H10: at (0.462, -3.352, -5.526)
H11: at (-1.752, -2.333, -3.223)
H12: at (-0.383, 2.918, -2.086)
H13: at (3.715, 4.114, 1.945)
H14: at (-2.684, 1.743, 5.893)
H15: at (0.323, -3.182, 1.432)

Bonds of each atom but hydrogen, with their lengths:
C1: S2 3.409, H9 2.057, H10 2.054, H11 2.056
S2: C1 3.409, C3 3.398
C3: S2 3.398, C4 2.783, C5 2.873, H12 2.052
C4: C3 2.783, C5 2.466, H13 2.031
C5: C3 2.873, C4 2.466, B6 2.934
B6: C5 2.934, O7 2.564, O8 2.563
O7: B6 2.564, H14 1.806
O8: B6 2.563, H15 1.820

Double bond: C4=C5

SMILES: CS[C@@H]1C=C1B(O)O

C1: at (1.880, -3.751, 0.320)
S2: at (-1.335, -4.452, -0.244)
O3: at (-1.857, -6.839, 0.924)
O4: at (-1.844, -4.079, -2.882)
C5: at (-3.113, -2.146, 1.475)
C6: at (-3.401, 0.363, 0.098)
Cl7: at (-5.670, 2.204, 1.839)
C8: at (-0.967, 1.788, -0.201)
C9: at (0.355, 2.674, 1.899)
C10: at (2.692, 3.829, 1.599)
C11: at (3.721, 4.115, -0.807)
C12: at (2.399, 3.258, -2.906)
C13: at (0.057, 2.098, -2.605)
H14: at (2.236, -3.829, 2.341)
H15: at (2.348, -1.913, -0.463)
H16: at (2.917, -5.241, -0.644)
H17: at (-2.248, -1.920, 3.329)
H18: at (-4.944, -3.057, 1.715)
H19: at (-4.247, 0.026, -1.743)
H20: at (-0.458, 2.480, 3.766)
H21: at (3.706, 4.512, 3.233)
H22: at (5.540, 5.014, -1.039)
H23: at (3.186, 3.485, -4.776)
H24: at (-0.957, 1.387, -4.230)

Bonds of each atom but hydrogen, with their lengths:
C1: S2 3.339, H14 2.054, H15 2.052, H16 2.055
S2: C1 3.339, O3 2.708, O4 2.712, C5 3.381
O3: S2 2.708
O4: S2 2.712
C5: S2 3.381, C6 2.876, H17 2.058, H18 2.059
C6: C5 2.876, Cl7 3.401, C8 2.836, H19 2.054
Cl7: C6 3.401
C8: C6 2.836, C9 2.635, C13 2.631
C9: C8 2.635, C10 2.624, H20 2.046
C10: C9 2.624, C11 2.632, H21 2.041
C11: C10 2.632, C12 2.624, H22 2.042
C12: C11 2.624, C13 2.631, H23 2.042
C13: C8 2.631, C12 2.631, H24 2.043

Double bonds: S2=O3, S2=O4
Aromatic bonds: C8:C9, C8:C13, C9:C10, C10:C11, C11:C12, C12:C13

C6 [C@@H]: H19, Cl7, C8 clockwise seen from C5

SMILES: CS(=O)(=O)C[C@@H](Cl)c1ccccc1

N1: at (2.412, 1.004, 6.273)
C2: at (1.800, 2.043, 3.792)
C3: at (2.526, 0.395, 1.556)
C4: at (1.560, 1.231, -1.009)
C5: at (0.086, -0.812, -1.332)
C6: at (-1.710, -1.643, -3.273)
C7: at (-4.336, -0.513, -3.287)
C8: at (-2.482, 0.161, -5.321)
C9: at (0.838, -1.998, 1.169)
H10: at (4.295, 0.697, 6.410)
H11: at (1.571, -0.700, 6.491)
H12: at (-0.233, 2.390, 3.725)
H13: at (2.720, 3.883, 3.626)
H14: at (4.549, -0.027, 1.620)
H15: at (1.922, 2.895, -2.140)
H16: at (-1.605, -3.623, -3.781)
H17: at (-4.731, 0.893, -1.863)
H18: at (-5.897, -1.733, -3.771)
H19: at (-2.791, -0.591, -7.190)
H20: at (-1.658, 2.027, -5.267)
H21: at (1.852, -3.786, 1.034)
H22: at (-0.691, -2.189, 2.543)

Bonds of each atom but hydrogen, with their lengths:
N1: C2 2.759, H10 1.913, H11 1.913
C2: N1 2.759, C3 2.871, H12 2.063, H13 2.064
C3: C2 2.871, C4 2.866, C9 2.954, H14 2.068
C4: C3 2.866, C5 2.540, H15 2.044
C5: C4 2.540, C6 2.772, C9 2.868
C6: C5 2.772, C7 2.859, C8 2.836, H16 2.047
C7: C6 2.859, C8 2.834, H17 2.040, H18 2.039
C8: C6 2.836, C7 2.834, H19 2.038, H20 2.041
C9: C3 2.954, C5 2.868, H21 2.060, H22 2.065

Double bond: C4=C5

SMILES: NC[C@@H]1C=C(C2CC2)C1

C1: at (-3.949, 3.827, -0.896)
C2: at (-2.662, 1.392, -1.035)
C3: at (-1.611, -0.627, -1.157)
C4: at (-0.320, -3.073, -1.235)
N5: at (0.776, -3.839, 1.197)
C6: at (2.467, -2.436, 2.159)
C7: at (3.506, -0.001, 1.137)
F8: at (5.863, 0.404, 2.204)
H9: at (-3.569, 4.746, 0.905)
H10: at (-5.984, 3.584, -1.072)
H11: at (-3.315, 5.076, -2.401)
H12: at (-1.661, -4.527, -1.791)
H13: at (1.160, -3.032, -2.680)
H14: at (3.294, -3.029, 3.944)
H15: at (3.724, -0.045, -0.911)
H16: at (2.286, 1.580, 1.635)

Bonds of each atom but hydrogen, with their lengths:
C1: C2 2.758, H9 2.057, H10 2.057, H11 2.056
C2: C1 2.758, C3 2.279
C3: C2 2.279, C4 2.767
C4: C3 2.767, N5 2.775, H12 2.055, H13 2.069
N5: C4 2.775, C6 2.399
C6: N5 2.399, C7 2.838, H14 2.055
C7: C6 2.838, F8 2.619, H15 2.060, H16 2.058
F8: C7 2.619

Double bond: N5=C6
Triple bond: C2#C3

N5=C6 Z: C4 and C7 on the same side

SMILES: CC#CC/N=C\CF

C1: at (-1.879, -2.674, 5.335)
C2: at (-1.544, -2.495, 2.601)
C3: at (-1.290, -2.384, 0.340)
N4: at (-0.941, -2.133, -2.175)
C5: at (0.236, -0.101, -3.284)
S6: at (0.600, 0.069, -6.391)
N7: at (1.034, 1.675, -1.666)
C8: at (2.293, 3.920, -2.552)
Cl9: at (3.087, 5.785, 0.119)
H10: at (-1.127, -0.990, 6.247)
H11: at (-0.891, -4.308, 6.093)
H12: at (-3.872, -2.824, 5.820)
H13: at (-1.539, -3.477, -3.377)
H14: at (0.745, 1.459, 0.207)
H15: at (1.065, 5.026, -3.768)
H16: at (4.021, 3.452, -3.552)

Bonds of each atom but hydrogen, with their lengths:
C1: C2 2.760, H10 2.057, H11 2.054, H12 2.057
C2: C1 2.760, C3 2.278
C3: C2 2.278, N4 2.551
N4: C3 2.551, C5 2.597, H13 1.900
C5: N4 2.597, S6 3.133, N7 2.532
S6: C5 3.133
N7: C5 2.532, C8 2.722, H14 1.907
C8: N7 2.722, Cl9 3.353, H15 2.052, H16 2.051
Cl9: C8 3.353

Double bond: C5=S6
Triple bond: C2#C3

SMILES: CC#CNC(=S)NCCl

C1: at (-1.847, 4.259, -4.379)
O2: at (-0.807, 2.696, -2.429)
C3: at (-1.677, 0.316, -2.435)
O4: at (-3.192, -0.485, -3.917)
C5: at (-0.388, -1.209, -0.317)
O6: at (-1.542, -3.557, -0.280)
C7: at (2.441, -1.401, -0.897)
S8: at (4.054, -3.717, 1.006)
C9: at (4.571, -1.974, 3.889)
O10: at (-0.597, 0.060, 2.006)
C11: at (-3.136, 0.469, 2.781)
H12: at (-0.989, 6.102, -4.122)
H13: at (-3.888, 4.372, -4.189)
H14: at (-1.387, 3.491, -6.227)
H15: at (-0.398, -4.655, 0.636)
H16: at (2.666, -2.031, -2.844)
H17: at (3.324, 0.443, -0.681)
H18: at (2.796, -1.502, 4.796)
H19: at (5.692, -3.195, 5.105)
H20: at (5.635, -0.261, 3.488)
H21: at (-3.041, 1.343, 4.633)
H22: at (-4.170, -1.306, 2.893)
H23: at (-4.110, 1.745, 1.484)

Bonds of each atom but hydrogen, with their lengths:
C1: O2 2.707, H12 2.049, H13 2.053, H14 2.053
O2: C1 2.707, C3 2.534
C3: O2 2.534, O4 2.266, C5 2.911
O4: C3 2.266
C5: C3 2.911, O6 2.617, C7 2.894, O10 2.655
O6: C5 2.617, H15 1.831
C7: C5 2.894, S8 3.404, H16 2.059, H17 2.056
S8: C7 3.404, C9 3.408
C9: S8 3.408, H18 2.048, H19 2.056, H20 2.056
O10: C5 2.655, C11 2.686
C11: O10 2.686, H21 2.050, H22 2.057, H23 2.064

Double bond: C3=O4

SMILES: COC(=O)[C@@](O)(CSC)OC